# Bonds broken and formed, computed (isolated molecules, 298.15 K, bond dissociation enthalpies in kJ/mol, from a machine-learned potential, ±2 kJ/mol)

O=Cc1cnsc1 + hydrogen peroxide (OO) -> formic acid (O=CO) + Oc1cnsc1
Broken: C-C in O=Cc1cnsc1 424, O-O in hydrogen peroxide (OO) 210
Formed: C-O in formic acid (O=CO) 457, C-O in Oc1cnsc1 463
ΔH = 634 - 920 = -286 kJ/mol